# Bond dissociation enthalpy by substituent (computed, gas phase, 298.15 K, ±0.02 eV)

substituent: molecule, product, bond dissociation enthalpy (eV)
H: Nc1ccccc1 (aniline), Nc1[c]cccc1 + [H], 4.907
formyl: Nc1cccc(C=O)c1, Nc1[c]ccc(C=O)c1 + [H], 4.911
methoxycarbonyl: COC(=O)c1cccc(N)c1, COC(=O)c1cc[c]c(N)c1 + [H], 4.912
carboxy: Nc1cccc(C(=O)O)c1, Nc1[c]ccc(C(=O)O)c1 + [H], 4.912
acetyl: CC(=O)c1cccc(N)c1, CC(=O)c1cc[c]c(N)c1 + [H], 4.912
aminomethyl: NCc1cccc(N)c1, NCc1cc[c]c(N)c1 + [H], 4.915
carbamoyl: NC(=O)c1cccc(N)c1, NC(=O)c1cc[c]c(N)c1 + [H], 4.917
hydroxymethyl: Nc1cccc(CO)c1, Nc1[c]ccc(CO)c1 + [H], 4.917
isopropyl: CC(C)c1cccc(N)c1, CC(C)c1cc[c]c(N)c1 + [H], 4.917
benzyl: Nc1cccc(Cc2ccccc2)c1, Nc1[c]ccc(Cc2ccccc2)c1 + [H], 4.918
ethyl: CCc1cccc(N)c1, CCc1cc[c]c(N)c1 + [H], 4.919
vinyl: C=Cc1cccc(N)c1, C=Cc1cc[c]c(N)c1 + [H], 4.919
ethynyl: C#Cc1cccc(N)c1, C#Cc1cc[c]c(N)c1 + [H], 4.920
methyl: Cc1cccc(N)c1, Cc1cc[c]c(N)c1 + [H], 4.920
tert-butyl: CC(C)(C)c1cccc(N)c1, CC(C)(C)c1cc[c]c(N)c1 + [H], 4.920
phenyl: Nc1cccc(-c2ccccc2)c1, Nc1[c]ccc(-c2ccccc2)c1 + [H], 4.921
methylsulfonyl: CS(=O)(=O)c1cccc(N)c1, CS(=O)(=O)c1cc[c]c(N)c1 + [H], 4.921
methylthio: CSc1cccc(N)c1, CSc1cc[c]c(N)c1 + [H], 4.922
cyano: N#Cc1cccc(N)c1, N#Cc1cc[c]c(N)c1 + [H], 4.925
trifluoromethyl: Nc1cccc(C(F)(F)F)c1, Nc1[c]ccc(C(F)(F)F)c1 + [H], 4.925
cyclopropyl: Nc1cccc(C2CC2)c1, Nc1[c]ccc(C2CC2)c1 + [H], 4.927
nitro: Nc1cccc([N+](=O)[O-])c1, Nc1[c]ccc([N+](=O)[O-])c1 + [H], 4.933
bromo: Nc1cccc(Br)c1, Nc1[c]ccc(Br)c1 + [H], 4.937
acetoxy: CC(=O)Oc1cccc(N)c1, CC(=O)Oc1cc[c]c(N)c1 + [H], 4.938
mercapto: Nc1cccc(S)c1, Nc1[c]ccc(S)c1 + [H], 4.939
chloro: Nc1cccc(Cl)c1, Nc1[c]ccc(Cl)c1 + [H], 4.939
acetamido: CC(=O)Nc1cccc(N)c1, CC(=O)Nc1cc[c]c(N)c1 + [H], 4.942
methoxy: COc1cccc(N)c1, COc1cc[c]c(N)c1 + [H], 4.951
fluoro: Nc1cccc(F)c1, Nc1[c]ccc(F)c1 + [H], 4.951
amino: Nc1cccc(N)c1, Nc1[c]ccc(N)c1 + [H], 4.953
hydroxy: Nc1cccc(O)c1, Nc1[c]ccc(O)c1 + [H], 4.955
dimethylamino: CN(C)c1cccc(N)c1, CN(C)c1cc[c]c(N)c1 + [H], 4.957